Isomers, computed (gas phase, 298.15 K)

C10H9N3O2 (±3 kJ/mol):

| isomer | relative enthalpy (kJ/mol) |
| --- | --- |
| NC(=O)c1cc2cccc(C(N)=O)c2[nH]1 | 0 |
| NC(=O)c1cc(Oc2ccccc2)n[nH]1 | 194 |
| CCOc1ccc(C=O)c2nnncc12 | 384 |

C8H17Br (±1.7 kJ/mol):

| isomer | relative enthalpy (kJ/mol) |
| --- | --- |
| C[C@H](Br)CCC(C)(C)C | 0 |
| CC(C)(C)CC(C)(C)Br | 9 |
| C[C@H](CBr)CC(C)(C)C | 12 |
| C[C@H](CCBr)C(C)(C)C | 18 |
| CC(C)(C)C(C)(C)CBr | 19 |
| CC(C)CCCCCBr | 21 |

C13H27FNO7PS (±1.4 kJ/mol):

| isomer | relative enthalpy (kJ/mol) |
| --- | --- |
| CO[C@]1(OP(C)C)C[C@](O)(OC)[C@H](F)CN[C@H]1O[C@H](C)S(C)(=O)=O | 0 |
| CO[C@]1(OP(C)C)C[C@](O)(OC)[C@@H](F)CN[C@H]1O[C@@H](C)S(C)(=O)=O | 5 |
| CO[C@]1(OP(C)C)C[C@](O)(OC)[C@@H](F)CN[C@H]1O[C@H](C)S(C)(=O)=O | 6 |
| CO[C@]1(OP(C)C)C[C@](O)(OC)[C@H](F)CN[C@@H]1O[C@H](C)S(C)(=O)=O | 31 |

C10H10OS (±0.9 kJ/mol):

| isomer | relative enthalpy (kJ/mol) |
| --- | --- |
| Sc1cccc(/C=C/[C@H]2CO2)c1 | 0 |
| Sc1cccc(/C=C\[C@H]2CO2)c1 | 9 |

C11H12N2O3 (±1.1 kJ/mol):

| isomer | relative enthalpy (kJ/mol) |
| --- | --- |
| CC(=O)NC(=O)/C=C/[C@H](O)c1ccncc1 | 0 |
| CC(=O)NC(=O)/C=C\[C@H](O)c1ccncc1 | 1 |

C10H18OSi (±0.9 kJ/mol):

| isomer | relative enthalpy (kJ/mol) |
| --- | --- |
| C=C/C=C\O[C@H](C=C)[Si](C)(C)C | 0 |
| C=C/C=C/O[C@H](C=C)[Si](C)(C)C | 1 |

C19H28 (±3 kJ/mol):

| isomer | relative enthalpy (kJ/mol) |
| --- | --- |
| c1ccc(CC[C@H]2CCCC[C@@H]3CCCC[C@@H]32)cc1 | 0 |
| C[C@H](C1CCCCCC1)[C@H]1CCCc2ccccc21 | 10 |
| c1ccc2c(c1)CC[C@H]2CCCC1CCCCCC1 | 12 |
| c1ccc(CCC[C@]23CCCCC[C@@H]2CCC3)cc1 | 28 |
| c1ccc(CC[C@]23CCCCCC[C@H]2CCC3)cc1 | 34 |
| C[C@H](c1ccc(C(C)(C)C)cc1)[C@@]12CCC[C@@H]1CC2 | 57 |

C10H13ClF5NO (±1.2 kJ/mol):

| isomer | relative enthalpy (kJ/mol) |
| --- | --- |
| FC(F)[C@]12CCC[C@H]1N[C@H](OC(F)(F)F)C[C@H]2Cl | 0 |
| FC(F)[C@]12CCC[C@H]1N[C@@H](OC(F)(F)F)C[C@H]2Cl | 7 |
| FC(F)[C@]12CCC[C@H]1N[C@@H](OC(F)(F)F)C[C@@H]2Cl | 16 |
| FC(F)[C@]12CCC[C@H]1N[C@H](OC(F)(F)F)C[C@@H]2Cl | 18 |